Calculated positions (nm), a molecule relaxed and distorted. Atoms in the order of the SMILES, hydrogens last

**CC(=O)C(=C=O)Cc1ccc(C)cc1**

273.7 kJ/mol higher:
atom x y z
C1 0.2426 -0.2985 0.2443
C2 0.0991 -0.2547 0.2284
O3 0.0087 -0.3050 0.2924
C4 0.0687 -0.1469 0.1331
C5 0.1674 -0.0928 0.0630
O6 0.2553 -0.0476 0.0029
C7 -0.0740 -0.0995 0.1159
C8 -0.0866 0.0076 0.0111
C9 -0.1010 -0.0257 -0.1234
C10 -0.1041 0.0816 -0.1898
C11 -0.1000 0.2081 -0.1868
C12 -0.1043 0.3150 -0.2923
C13 -0.0861 0.2412 -0.0521
C14 -0.0792 0.1425 0.0455
H15 0.2883 -0.3188 0.1475
H16 0.3002 -0.2195 0.2926
H17 0.2455 -0.3879 0.3058
H18 -0.1100 -0.0635 0.2124
H19 -0.1351 -0.1862 0.0903
H20 -0.1076 -0.1300 -0.1520
H21 -0.1196 0.0451 -0.3247
H22 -0.1555 0.2799 -0.3817
H23 -0.1556 0.4039 -0.2561
H24 -0.0034 0.3445 -0.3214
H25 -0.0810 0.3453 -0.0231
H26 -0.0688 0.1703 0.1496

Relaxed:
atom x y z
C1 0.2426 -0.2985 0.2443
C2 0.0991 -0.2547 0.2284
O3 0.0087 -0.3050 0.2924
C4 0.0687 -0.1469 0.1331
C5 0.1674 -0.0928 0.0630
O6 0.2553 -0.0476 0.0029
C7 -0.0740 -0.0995 0.1159
C8 -0.0866 0.0076 0.0111
C9 -0.1010 -0.0257 -0.1234
C10 -0.1077 0.0731 -0.2209
C11 -0.1000 0.2081 -0.1868
C12 -0.1043 0.3150 -0.2923
C13 -0.0861 0.2412 -0.0521
C14 -0.0792 0.1425 0.0455
H15 0.2883 -0.3188 0.1475
H16 0.3002 -0.2195 0.2926
H17 0.2455 -0.3879 0.3058
H18 -0.1100 -0.0635 0.2124
H19 -0.1351 -0.1862 0.0903
H20 -0.1076 -0.1300 -0.1520
H21 -0.1196 0.0451 -0.3247
H22 -0.1555 0.2799 -0.3817
H23 -0.1556 0.4039 -0.2561
H24 -0.0034 0.3445 -0.3214
H25 -0.0810 0.3453 -0.0231
H26 -0.0688 0.1703 0.1496